Conformers of C=C/C=C(/C(=O)c1ccc(N)cc1)C(F)F (calculated, isolated molecules, atoms numbered as in the SMILES, hydrogens last, ±0.004 eV)

conformer,shape,ΔE (eV)
1,C1-C2-C3-C4 -179°; C3-C4-C5-O6 -147°; C4-C5-C7-C8 -153°; C9-C10-N11-H23 -159°; C3-C4-C14-F15 -61°,0.000
2,C1-C2-C3-C4 -179°; C3-C4-C5-O6 -147°; C4-C5-C7-C8 30°; C9-C10-N11-H23 -24°; C3-C4-C14-F15 56°,0.005
3,C1-C2-C3-C4 -180°; C3-C4-C5-O6 -44°; C4-C5-C7-C8 -17°; C9-C10-N11-H23 158°; C3-C4-C14-F15 162°,0.129